Bond dissociation enthalpies, calculated (gas phase, 298.15 K, some bonds left out, ±0.02 eV)

COC(C)=NCCO:

bond	radicals formed	bond dissociation enthalpy (eV)
C-O	[CH3] + CC([O])=NCCO	3.158
C-O	C[O] + C[C]=NCCO	4.205
C-C	CO[C]=NCCO + [CH3]	4.163
C-N	COC(C)=[N] + [CH2]CO	3.586
C-C	[CH2]N=C(C)OC + [CH2]O	3.392
C-O	[CH2]CN=C(C)OC + [OH]	4.217
C-H	[CH2]OC(C)=NCCO + [H]	4.304
C-H	[CH2]C(=NCCO)OC + [H]	4.151
C-H	COC(C)=N[CH]CO + [H]	3.851
C-H	COC(C)=NC[CH]O + [H]	4.115
O-H	COC(C)=NCC[O] + [H]	4.627

CC(C)COB(O)O:

bond	radicals formed	bond dissociation enthalpy (eV)
C-C	[CH3] + C[CH]COB(O)O	3.881
C-C	C[CH]C + [CH2]OB(O)O	3.767
C-O	[CH2]C(C)C + [O]B(O)O	4.226
B-O	CC(C)C[O] + O[B]O	5.884
B-O	CC(C)CO[B]O + [OH]	6.445
C-H	[CH2]C(C)COB(O)O + [H]	4.420
C-H	C[C](C)COB(O)O + [H]	4.255
C-H	CC(C)[CH]OB(O)O + [H]	4.201
O-H	CC(C)COB([O])O + [H]	5.189

C#Cc1coc(N)n1:

bond	radicals formed	bond dissociation enthalpy (eV)
C-C	[C]#C + Nc1n[c]co1	6.286
C-N	C#Cc1co[c]n1 + [NH2]	5.021
C-H	[C]#Cc1coc(N)n1 + [H]	5.571
C-H	C#Cc1[c]oc(N)n1 + [H]	5.312
N-H	C#Cc1coc([NH])n1 + [H]	3.882

CC(=CN(C)C)C1CC1:

bond	radicals formed	bond dissociation enthalpy (eV)
C-C	[CH3] + CN(C)C=[C]C1CC1	4.138
C-N	[CH]=C(C)C1CC1 + C[N]C	3.989
C-N	C[N]C=C(C)C1CC1 + [CH3]	2.634
C-C	C[C]=CN(C)C + [CH]1CC1	4.593
C-H	[CH2]C(=CN(C)C)C1CC1 + [H]	3.717
C-H	CC(=[C]N(C)C)C1CC1 + [H]	4.460
C-H	[CH2]N(C)C=C(C)C1CC1 + [H]	3.985
C-H	CC(=CN(C)C)[C]1CC1 + [H]	4.059
C-H	CC(=CN(C)C)C1[CH]C1 + [H]	4.693

COCC(O)(O)P(C)C:

bond	radicals formed	bond dissociation enthalpy (eV)
C-O	[CH3] + CP(C)C(O)(O)C[O]	3.633
C-O	C[O] + [CH2]C(O)(O)P(C)C	3.673
C-C	[CH2]OC + CP(C)[C](O)O	3.506
C-O	COC[C](O)P(C)C + [OH]	4.029
C-P	COC[C](O)O + C[P]C	2.874
C-P	COCC(O)(O)[P]C + [CH3]	3.254
C-H	[CH2]OCC(O)(O)P(C)C + [H]	4.210
C-H	CO[CH]C(O)(O)P(C)C + [H]	4.122
C-H	[CH2]P(C)C(O)(O)COC + [H]	4.219

CSCC(C)CCl:

bond	radicals formed	bond dissociation enthalpy (eV)
C-S	[CH3] + CC(C[S])CCl	3.156
C-S	C[S] + [CH2]C(C)CCl	3.174
C-C	[CH2]SC + C[CH]CCl	3.445
C-C	CSC[CH]CCl + [CH3]	3.778
C-C	C[CH]CSC + [CH2]Cl	3.741
C-Cl	[CH2]C(C)CSC + [Cl]	3.707
C-H	[CH2]SCC(C)CCl + [H]	4.037
C-H	CS[CH]C(C)CCl + [H]	4.007
C-H	CSC[C](C)CCl + [H]	4.108
C-H	[CH2]C(CCl)CSC + [H]	4.427
C-H	CSCC(C)[CH]Cl + [H]	4.231